**Computed reaction energies (isolated molecules, 298.15 K, ±0.8 kcal/mol)**

reaction,reaction enthalpy (kcal/mol),Gibbs energy of reaction (kcal/mol)
O=Cc1ccc2ccc(C3CC3)cc2n1 + [H][H] (hydrogen) → CC(C)c1ccc2ccc(C=O)nc2c1,-36.6,-28.8
CC1C=CC2=CC=CC21 + BrBr (bromine) → CC1C2C=CC=C2C(Br)C1Br,-27.3,-16.2
COC(=O)CC(=O)c1cccc(Cl)c1 + ClCl (chlorine) → COC(=O)C(Cl)C(=O)c1cccc(Cl)c1 + Cl (hydrogen chloride),-23.1,-22.3